Computed positions (Å) and forces (eV/Å, ±0.009), distorted molecules. Atoms in the order of the SMILES, hydrogens last

## CCc1cccc(/C=C\P(C)C)c1

Energy above the relaxed shape: 6.245 eV

{"atoms": ["C", "C", "C", "C", "C", "C", "C", "C", "C", "P", "C", "C", "C", "H", "H", "H", "H", "H", "H", "H", "H", "H", "H", "H", "H", "H", "H", "H", "H", "H"],
 "positions": [[-1.887, -1.665, 2.115], [-1.213, -2.505, 1.299], [-0.668, -2.032, -0.282], [-1.439, -2.381, -1.388], [-1.062, -1.821, -2.486], [0.104, -0.957, -2.66], [0.684, -0.489, -1.483], [1.784, 0.525, -1.472], [2.126, 1.45, -0.572], [1.305, 1.735, 1.08], [1.896, 3.568, 1.262], [-0.534, 2.234, 0.532], [0.33, -1.093, -0.082], [-2.289, -1.995, 2.918], [-2.835, -1.296, 1.515], [-1.326, -0.696, 2.128], [-1.859, -3.409, 0.819], [-0.328, -2.975, 1.816], [-2.236, -3.046, -1.356], [-1.466, -2.21, -3.449], [0.42, -0.445, -3.652], [2.353, 0.469, -2.259], [2.87, 2.057, -0.715], [1.316, 4.024, 2.295], [1.764, 4.12, 0.385], [3.023, 3.402, 1.423], [-0.965, 1.093, 0.256], [-0.539, 2.94, -0.325], [-0.96, 2.489, 1.455], [0.788, -0.847, 0.685]],
 "forces": [[-2.609, 8.483, -4.95], [3.362, -7.959, -7.232], [-0.797, 0.759, 7.576], [1.012, 0.137, 3.362], [2.529, 1.302, -7.261], [-0.722, 1.101, 0.761], [1.062, -0.165, 3.347], [-3.06, -0.422, 3.015], [-5.123, -3.183, 2.302], [-1.153, 2.278, -1.256], [0.409, -2.008, 4.229], [1.617, -4.575, -1.564], [-4.821, -2.015, -13.814], [-1.794, -2.131, 5.741], [1.338, -0.497, 0.975], [-0.364, -0.615, 1.129], [1.091, 1.461, 1.991], [-0.686, 0.291, -0.725], [-1.168, -1.064, 0.352], [-0.114, 0.658, 0.747], [-0.799, -1.311, 1.745], [3.097, -0.116, -4.58], [4.328, 3.137, -1.102], [1.91, -1.083, -3.119], [-0.559, 1.005, -1.149], [-1.571, 0.805, 0.192], [0.731, 3.306, 0.344], [-0.207, -0.526, 0.839], [-0.924, 0.888, 0.907], [3.984, 2.056, 7.196]]}

## N/C=N\O

Energy above the relaxed shape: 0.021 eV

{"atoms": ["N", "C", "N", "O", "H", "H", "H", "H"],
 "positions": [[-0.321, -0.254, 1.074], [-0.721, 0.249, -0.133], [-0.016, 0.246, -1.204], [1.259, -0.287, -0.895], [0.649, -0.504, 1.175], [-0.818, 0.015, 1.903], [-1.705, 0.707, -0.196], [1.7, -0.211, -1.753]],
 "forces": [[-0.091, -0.031, -0.016], [0.029, 0.188, 0.264], [-0.27, 0.202, 0.096], [0.362, -0.09, -0.616], [-0.154, 0.101, -0.053], [0.048, 0.014, -0.12], [0.203, -0.279, -0.041], [-0.127, -0.105, 0.483]]}